**Enthalpies of homolysis of Brc1ccc(C2CC2)cc1 (computed, gas phase, 298.15 K, machine-learned potential, ±0.5 kcal/mol)**

bond: radicals formed; enthalpy of homolysis (kcal/mol)
C-Br: bromine atom ([Br]) + [c]1ccc(C2CC2)cc1; 82.6
C-C: Brc1cc[c]cc1 + [CH]1CC1; 113.3
C-H: Brc1[c]cc(C2CC2)cc1 + hydrogen atom ([H]); 113.8
C-H: Brc1c[c]c(C2CC2)cc1 + hydrogen atom ([H]); 112.2
C-H: Brc1ccc([C]2CC2)cc1 + hydrogen atom ([H]); 97.4
C-H: Brc1ccc(C2[CH]C2)cc1 + hydrogen atom ([H]); 108.3